Conformers, computed (gas phase, atoms numbered as in the SMILES, hydrogens last, machine-learned potential, ±0.4 kJ/mol)

CC(=O)Oc1cccnc1N=[N+]=[N-]:

conformer,shape,energy above the lowest (kJ/mol)
1,C1-C2-O4-C5 -171°; C2-O4-C5-C6 -110°; N9-C10-N11-N12 2°,0.0
2,C1-C2-O4-C5 -8°; C2-O4-C5-C6 109°; N9-C10-N11-N12 2°,19.0

CC(=O)Oc1cccnc1ON=O:

conformer,shape,energy above the lowest (kJ/mol)
1,C1-C2-O4-C5 172°; C2-O4-C5-C6 118°; N9-C10-O11-N12 -53°; C10-O11-N12-O13 176°,0.0
2,C1-C2-O4-C5 174°; C2-O4-C5-C6 110°; N9-C10-O11-N12 45°; C10-O11-N12-O13 -171°,3.5
3,C1-C2-O4-C5 -11°; C2-O4-C5-C6 115°; N9-C10-O11-N12 48°; C10-O11-N12-O13 -171°,19.8

CC(=O)Oc1cccnc1OO:

conformer,shape,energy above the lowest (kJ/mol)
1,C1-C2-O4-C5 172°; C2-O4-C5-C6 108°; N9-C10-O11-O12 -1°; C10-O11-O12-H19 0°; hydrogen bond O12-H···N9 1.83 Å,0.0
2,C1-C2-O4-C5 -175°; C2-O4-C5-C6 -124°; N9-C10-O11-O12 64°; C10-O11-O12-H19 82°; hydrogen bond O12-H···O3 1.99 Å,14.6
3,C1-C2-O4-C5 -5°; C2-O4-C5-C6 110°; N9-C10-O11-O12 -2°; C10-O11-O12-H19 4°; hydrogen bond O12-H···N9 1.82 Å,18.4